Acidities, calculated (gas phase, 298.15 K, from a machine-learned potential, ±0.4 kcal/mol)

COCC1COC1=O

ion formed: atom, deprotonation enthalpy (kcal/mol)
COC[C-]1COC1=O: C, 361.9

SC1CC1

[S-]C1CC1: S, 353.1

NC1COC1=O

N[C-]1COC1=O: C, 369.9
[NH-]C1COC1=O: N, 377.0

CS(=O)(=O)CSCF

CS(=O)(=O)[CH-]SCF: C, 350.0
[CH2-]S(=O)(=O)CSCF: C, 358.5

NC(=O)CC(N)CO

[NH-]C(=O)CC(N)CO: N, 350.9
NC(=O)[CH-]C(N)CO: C, 363.2
NC(=O)CC(N)C[O-]: O, 363.2

NC1CC(NO)CO1

NC1CC(N[O-])CO1: O, 372.0
NC1CC([N-]O)CO1: N, 376.5
[NH-]C1CC(NO)CO1: N, 377.8

C=CCC(=O)CO

C=C[CH-]C(=O)CO: C, 343.9
C=CCC(=O)[CH-]O: C, 358.9
C=CCC(=O)C[O-]: O, 364.9

NC(=O)COCF

[NH-]C(=O)COCF: N, 353.4
NC(=O)[CH-]OCF: C, 370.8

NNC1CCSC1

N[N-]C1CCSC1: N, 383.0
[NH-]NC1CCSC1: N, 387.0

Nc1cc[nH]c1

Nc1cc[n-]c1: N, 360.2
[NH-]c1cc[nH]c1: N, 383.4